**Computed bond strengths of CSc1cc(Cl)no1 (gas phase, 298.15 K, ±0.02 eV)**

| bond | radicals formed | bond dissociation enthalpy (eV) |
| --- | --- | --- |
| C-S | methyl radical, [CH3] + [S]c1cc(Cl)no1 | 2.904 |
| C-S | C[S] + Clc1c[c]on1 | 4.025 |
| C-H | [CH2]Sc1cc(Cl)no1 + hydrogen atom, [H] | 4.158 |
| C-Cl | CSc1c[c]no1 + chlorine atom, [Cl] | 4.235 |
| C-H | CSc1[c]c(Cl)no1 + hydrogen atom, [H] | 5.344 |